## Calculated enthalpies of isomers (gas phase, 298.15 K)

### C10H11BFN5O4 (±0.3 kcal/mol)

isomer	enthalpy above the lowest of these (kcal/mol)
OB(O)c1[nH]ccc1O[C@H](F)NO/C=N\c1ccnnc1	0.0
OB(O)c1[nH]ccc1O[C@H](F)NO/C=N/c1ccnnc1	0.9

### C8H3BrFN3O4S (±0.3 kcal/mol)

isomer	enthalpy above the lowest of these (kcal/mol)
CS(=O)(=O)/C(Br)=C(\C#CC#N)Oc1onnc1F	0.0
CS(=O)(=O)/C(Br)=C(/C#CC#N)Oc1onnc1F	0.5

### C13H17NO2 (±0.3 kcal/mol)

isomer	enthalpy above the lowest of these (kcal/mol)
C=C[C@H](N)OC/C=C/c1ccc(OC)cc1	0.0
C=C[C@H](N)OC/C=C\c1ccc(OC)cc1	1.2

### C5H9BrO2S (±0.19 kcal/mol)

isomer	enthalpy above the lowest of these (kcal/mol)
C[S@](=O)C[C@H](Br)CC=O	0.0
C[S@](=O)C[C@@H](Br)CC=O	0.6

### C11H17F3N2O3S2 (±0.3 kcal/mol)

isomer	enthalpy above the lowest of these (kcal/mol)
C=C[C@H]1N[C@H](OC(F)(F)F)C[C@@H]2[C@@H]1CSC[C@@H]2S(N)(=O)=O	0.0
C=C[C@H]1N[C@H](OC(F)(F)F)C[C@@H]2[C@@H]1CSC[C@H]2S(N)(=O)=O	0.2
C=C[C@H]1N[C@H](OC(F)(F)F)C[C@H]2[C@@H]1CSC[C@H]2S(N)(=O)=O	3.9
C=C[C@H]1N[C@@H](OC(F)(F)F)C[C@H]2[C@H]1CSC[C@H]2S(N)(=O)=O	6.0

### C10H14O3 (±0.6 kcal/mol)

isomer	enthalpy above the lowest of these (kcal/mol)
OCCCC(O)(O)c1ccccc1	0.0
CC(=O)[C@H]1CCC(=O)[C@H](C(C)=O)C1	0.3
CO[C@](C)(O)COc1ccccc1	17.8
C=CO[C@H](/C=C/C1CCC1)C(=O)O	47.6
C=CC[C@H](C=C)O/C=C\OC(C)=O	51.3

### C11H13NO4 (±0.7 kcal/mol)

isomer	enthalpy above the lowest of these (kcal/mol)
COC(=O)c1cccc(C(=O)NCCO)c1	0.0
COc1ccc(/C(COC(C)=O)=N/O)cc1	52.5
COC(=O)C/C(=N\O)c1ccc(OC)cc1	53.6
CCCOC(=O)Cc1ccc([N+](=O)[O-])cc1	65.7
COC(=O)c1ccc([N+](=O)[O-])c(C(C)C)c1	67.6
C=C(C)C(O)(O)Cc1ccc([N+](=O)[O-])cc1	78.7

### C8H6N6O2 (±0.7 kcal/mol)

isomer	enthalpy above the lowest of these (kcal/mol)
O=C(NC(=O)c1nnn[nH]1)c1ccccn1	0.0
O=Cc1nncn1CC(=O)c1ncncn1	17.8